Bond strengths, computed (gas phase, 298.15 K, ±0.5 kcal/mol)

O=C(Oc1ccc2ccc(Oc3ccno3)nc2c1)N1CCCC1

bond,radicals formed,bond dissociation enthalpy (kcal/mol)
C-O,O=[C]N1CCCC1 + [O]c1ccc2ccc(Oc3ccno3)nc2c1,76.4
C-O,[O]C(=O)N1CCCC1 + [c]1ccc2ccc(Oc3ccno3)nc2c1,100.2
C-O,O=C(Oc1ccc2cc[c]nc2c1)N1CCCC1 + [O]c1ccno1,70.7
C-O,[O]c1ccc2ccc(OC(=O)N3CCCC3)cc2n1 + [c]1ccno1,93.2
C-N,O=[C]Oc1ccc2ccc(Oc3ccno3)nc2c1 + C1CC[N]C1,96.8
C-H,O=C(Oc1[c]cc2ccc(Oc3ccno3)nc2c1)N1CCCC1 + hydrogen atom ([H]),114.3
C-H,O=C(Oc1c[c]c2ccc(Oc3ccno3)nc2c1)N1CCCC1 + hydrogen atom ([H]),113.3
C-H,O=C(Oc1ccc2[c]cc(Oc3ccno3)nc2c1)N1CCCC1 + hydrogen atom ([H]),113.3
C-H,O=C(Oc1ccc2c[c]c(Oc3ccno3)nc2c1)N1CCCC1 + hydrogen atom ([H]),115.4
C-H,O=C(Oc1ccc2ccc(Oc3[c]cno3)nc2c1)N1CCCC1 + hydrogen atom ([H]),120.7
C-H,O=C(Oc1ccc2ccc(Oc3c[c]no3)nc2c1)N1CCCC1 + hydrogen atom ([H]),116.1
C-H,O=C(Oc1[c]c2nc(Oc3ccno3)ccc2cc1)N1CCCC1 + hydrogen atom ([H]),116.9
C-H,O=C(Oc1ccc2ccc(Oc3ccno3)nc2c1)N1[CH]CCC1 + hydrogen atom ([H]),92.8
C-H,O=C(Oc1ccc2ccc(Oc3ccno3)nc2c1)N1C[CH]CC1 + hydrogen atom ([H]),99.1

Brc1ccc(Br)[nH]1

bond,radicals formed,bond dissociation enthalpy (kcal/mol)
C-Br,bromine atom ([Br]) + Brc1cc[c][nH]1,86.6
C-H,Brc1[c]cc(Br)[nH]1 + hydrogen atom ([H]),120.6
N-H,BrC1=CC=C(Br)[N]1 + hydrogen atom ([H]),86.2

CC(C)c1cc(C(N)=O)c(Br)o1

bond,radicals formed,bond dissociation enthalpy (kcal/mol)
C-C,methyl radical ([CH3]) + C[CH]c1cc(C(N)=O)c(Br)o1,74.9
C-C,isopropyl radical (C[CH]C) + NC(=O)c1c[c]oc1Br,112.7
C-C,CC(C)c1c[c]c(Br)o1 + N[C]=O,109.7
C-N,CC(C)c1cc([C]=O)c(Br)o1 + amino radical ([NH2]),99.3
C-Br,CC(C)c1cc(C(N)=O)[c]o1 + bromine atom ([Br]),85.9
C-H,[CH2]C(C)c1cc(C(N)=O)c(Br)o1 + hydrogen atom ([H]),102.9
C-H,C[C](C)c1cc(C(N)=O)c(Br)o1 + hydrogen atom ([H]),83.3
C-H,CC(C)c1[c]c(C(N)=O)c(Br)o1 + hydrogen atom ([H]),121.4
N-H,CC(C)c1cc(C([NH])=O)c(Br)o1 + hydrogen atom ([H]),112.6